Calculated positions (Å) and forces (eV/Å, ±0.009), distorted molecules. Atoms in the order of the SMILES, hydrogens last

# C=C(C)[C@@H](Cl)CCC(=O)O

Energy above the relaxed shape: 10.118 eV

{"atoms": ["C", "C", "C", "C", "Cl", "C", "C", "C", "O", "O", "H", "H", "H", "H", "H", "H", "H", "H", "H", "H", "H"],
 "positions": [[-0.499, -1.154, -1.891], [-0.233, -1.243, -0.772], [0.577, -2.561, 0.065], [-1.15, -0.333, 0.581], [-2.296, -1.44, 1.087], [-0.268, 0.327, 1.304], [0.609, 1.113, 0.583], [0.296, 2.416, -0.143], [-0.911, 2.504, -0.179], [1.359, 2.976, -0.763], [-0.096, -1.634, -2.44], [-1.178, -0.186, -2.268], [-0.013, -2.978, 0.687], [0.848, -2.994, -0.923], [1.293, -1.964, 0.63], [-1.78, 0.274, 0.02], [0.42, -0.434, 2.116], [-0.81, 1.107, 2.031], [1.243, 0.545, -0.105], [1.568, 1.678, 1.334], [0.865, 3.783, -1.299]],
 "forces": [[-12.793, 14.644, -3.775], [1.501, -2.391, 20.99], [2.836, 6.847, -7.193], [-1.928, -4.697, -8.58], [-1.285, -2.013, 2.022], [2.398, 1.817, 11.143], [9.66, 4.904, -0.664], [-1.415, -5.219, 1.154], [-0.204, 3.579, -1.561], [-3.698, 3.57, -1.562], [8.24, -10.644, -13.159], [1.728, -2.726, 0.671], [-4.401, -3.33, 3.62], [0.614, -0.755, 1.624], [0.742, -0.701, -0.431], [-0.383, 1.677, -1.244], [-2.025, 2.075, -2.338], [0.774, -1.806, -0.901], [0.012, -0.066, 0.018], [-2.462, -2.119, -1.486], [2.088, -2.645, 1.651]]}

# OCCO[SiH2]CF

Energy above the relaxed shape: 0.733 eV

{"atoms": ["O", "C", "C", "O", "Si", "C", "F", "H", "H", "H", "H", "H", "H", "H", "H", "H"],
 "positions": [[1.966, 0.464, -0.165], [1.241, 1.274, -1.016], [-0.176, 0.73, -1.37], [-1.054, 0.82, -0.176], [-1.56, -0.587, 0.562], [-0.09, -1.527, 1.498], [0.584, -0.554, 2.293], [1.526, 0.512, 0.797], [1.745, 1.334, -1.948], [1.132, 2.275, -0.571], [-0.064, -0.236, -1.735], [-0.608, 1.36, -2.098], [-2.165, -1.548, -0.372], [-2.543, -0.131, 1.531], [0.606, -1.923, 0.77], [-0.385, -2.238, 2.115]],
 "forces": [[-0.991, -0.662, 3.622], [-2.122, 0.474, 0.394], [0.731, 1.996, 2.872], [0.722, -1.417, -0.81], [1.123, 0.354, 0.375], [0.33, 4.329, -3.143], [-0.035, -0.266, -0.359], [1.422, -0.207, -3.164], [0.785, 0.156, -0.788], [-0.069, -0.087, -0.392], [-0.088, -1.957, -0.508], [-0.542, 0.645, -0.874], [0.043, -0.079, -0.185], [-0.19, 0.017, 0.259], [0.35, -0.026, -0.046], [-1.47, -3.272, 2.749]]}

# CN(C)/C=N\C(=O)CC(F)F

Energy above the relaxed shape: 6.026 eV

{"atoms": ["C", "N", "C", "C", "N", "C", "O", "C", "C", "F", "F", "H", "H", "H", "H", "H", "H", "H", "H", "H", "H"],
 "positions": [[0.856, -1.408, 0.361], [0.757, -0.499, 1.5], [1.215, -1.142, 2.77], [0.428, 0.622, 1.513], [-0.202, 1.385, 0.396], [-1.064, 0.927, -0.376], [-1.773, 0.073, -0.229], [-0.767, 1.717, -1.82], [-1.044, 0.574, -3.013], [-1.158, 1.208, -4.063], [0.038, -0.178, -2.822], [0.979, -0.921, -0.426], [-0.351, -1.812, 0.221], [1.469, -2.278, 0.521], [0.422, -1.829, 3.071], [2.214, -1.552, 2.621], [1.183, -0.349, 3.562], [0.582, 1.343, 2.429], [0.108, 2.114, -1.847], [-1.689, 2.21, -1.671], [-1.939, 0.02, -2.739]],
 "forces": [[-6.623, -4.514, 5.894], [5.043, -11.71, 1.388], [-0.645, 1.556, 0.397], [-6.7, 15.239, -2.468], [7.516, 0.817, 8.351], [6.086, 5.319, -6.39], [-8.128, -8.488, 0.852], [-8.253, -6.794, 0.622], [-0.328, 2.039, 9.655], [0.219, 1.746, -6.317], [1.448, -1.747, -1.694], [1.628, 4.188, -6.841], [3.273, 0.805, 0.241], [0.371, 0.232, 0.299], [0.508, -0.462, -0.24], [-0.347, -0.193, 0.272], [0.453, -0.685, -0.733], [-0.096, -1.881, -1.674], [5.065, 2.806, -0.257], [-0.552, 2.132, -1.015], [0.058, -0.404, -0.344]]}

# C#C[C@@H]1CCC=C1CCl

Energy above the relaxed shape: 0.526 eV

{"atoms": ["C", "C", "C", "C", "C", "C", "C", "C", "Cl", "H", "H", "H", "H", "H", "H", "H", "H", "H"],
 "positions": [[-1.041, 1.183, -2.611], [-0.875, 0.515, -1.62], [-0.649, -0.274, -0.413], [-1.436, 0.233, 0.817], [-0.534, -0.076, 2.022], [0.836, -0.135, 1.408], [0.79, -0.226, 0.186], [1.94, -0.36, -0.842], [1.95, -1.985, -1.619], [-1.199, 1.763, -3.485], [-0.908, -1.314, -0.635], [-2.424, -0.214, 0.886], [-1.558, 1.311, 0.721], [-0.62, 0.677, 2.806], [-0.782, -1.039, 2.477], [1.75, -0.148, 1.985], [2.884, -0.255, -0.319], [1.879, 0.354, -1.659]],
 "forces": [[-0.002, -0.038, 0.052], [0.256, 0.009, 0.096], [0.356, 0.08, 0.91], [-0.174, 0.016, -0.033], [-0.229, -0.007, 0.315], [0.276, 0.533, 7.427], [0.138, -0.845, -10.499], [-0.525, -0.009, 1.316], [-0.106, 0.176, 0.166], [-0.012, 0.007, -0.016], [0.126, 0.022, 0.046], [-0.031, 0.008, 0.044], [-0.008, -0.006, 0.009], [-0.008, 0.002, 0.002], [0.011, 0.025, -0.012], [-0.033, 0.018, 0.13], [0.156, -0.02, -0.116], [-0.191, 0.026, 0.159]]}

# CC/C(O)=C/F

Energy above the relaxed shape: 0.194 eV

{"atoms": ["C", "C", "C", "O", "C", "F", "H", "H", "H", "H", "H", "H", "H"],
 "positions": [[0.29, 0.694, 1.603], [-0.533, -0.266, 0.711], [0.075, -0.399, -0.643], [1.296, -0.892, -0.653], [-0.579, -0.015, -1.77], [0.06, -0.168, -2.978], [1.284, 0.372, 1.679], [-0.165, 0.713, 2.556], [0.275, 1.694, 1.181], [-1.563, 0.089, 0.626], [-0.57, -1.247, 1.144], [1.642, -0.929, -1.606], [-1.562, 0.392, -1.83]],
 "forces": [[-1.385, -0.083, -1.309], [0.327, 0.831, -0.169], [-2.424, 1.161, -1.375], [2.393, -0.779, -1.924], [1.212, -0.621, 0.795], [-0.209, 0.07, 0.436], [1.365, -0.464, 0.158], [-0.321, 0.155, 1.159], [-0.004, 0.083, -0.025], [0.169, -0.03, -0.095], [0.016, -0.558, 0.405], [-0.855, 0.118, 2.001], [-0.287, 0.118, -0.057]]}

# C=CO[C@@H](/C=C/C(F)(F)F)c1ccco1

Energy above the relaxed shape: 5.611 eV

{"atoms": ["C", "C", "O", "C", "C", "C", "C", "F", "F", "F", "C", "C", "C", "C", "O", "H", "H", "H", "H", "H", "H", "H", "H", "H"],
 "positions": [[-0.102, -0.409, 3.143], [-1.255, -0.432, 2.259], [-1.175, -0.457, 0.919], [0.002, -0.569, 0.288], [-0.267, -1.052, -1.111], [-1.345, -1.378, -1.715], [-1.73, -1.704, -3.131], [-2.234, -2.73, -3.176], [-2.311, -0.892, -3.758], [-0.44, -1.732, -3.779], [0.872, 0.699, 0.319], [0.384, 1.988, 0.176], [1.775, 2.692, 0.305], [2.628, 1.764, 0.599], [2.21, 0.616, 0.532], [0.957, -0.524, 2.718], [-0.39, -0.44, 4.104], [-2.057, -0.398, 2.66], [0.627, -1.283, 0.851], [0.688, -1.111, -1.673], [-2.298, -1.105, -1.132], [-0.611, 2.353, -0.006], [1.849, 3.693, 0.303], [3.811, 1.937, 0.664]],
 "forces": [[-1.536, -0.508, -7.03], [15.039, -0.156, -1.576], [-3.286, 0.714, 0.904], [2.677, -0.626, -0.222], [5.04, 0.44, -0.08], [-5.873, 1.783, 1.089], [13.147, 5.003, 5.346], [-5.916, -12.875, -1.018], [-5.608, 7.677, -4.665], [-0.246, -0.859, -0.252], [-3.947, 0.226, -0.794], [5.285, -0.87, 0.445], [-5.88, -0.349, -0.244], [8.311, 5.78, -0.042], [-3.137, -7.192, 0.18], [-1.803, 0.394, 1.196], [-0.241, -0.069, 3.407], [-10.451, 0.435, 4.139], [-0.084, -0.463, -0.529], [-0.573, -0.097, 0.246], [1.143, -0.86, -0.601], [0.13, -0.056, 0.018], [0.723, 3.173, -0.04], [-2.916, -0.645, 0.123]]}

# FC(F)(F)c1ccc([C@@H]2[C@H]3[C@H](CCl)[C@@H]23)cc1

Energy above the relaxed shape: 6.035 eV

{"atoms": ["F", "C", "F", "F", "C", "C", "C", "C", "C", "C", "C", "C", "Cl", "C", "C", "C", "H", "H", "H", "H", "H", "H", "H", "H", "H", "H"],
 "positions": [[-1.556, 0.71, -4.856], [-2.034, -0.504, -4.022], [-3.273, -0.48, -3.788], [-1.528, -1.48, -4.723], [-1.337, -0.504, -2.689], [-1.096, -1.911, -2.021], [-0.422, -1.748, -0.685], [-0.121, -0.527, -0.189], [0.542, -0.65, 1.192], [0.183, 0.422, 2.168], [1.362, 0.376, 2.929], [1.841, 1.41, 3.853], [1.475, 3.036, 3.217], [1.461, 0.374, 1.517], [-0.315, 0.59, -0.622], [-0.884, 0.657, -2.214], [-1.294, -2.668, -2.65], [-0.39, -2.782, -0.405], [0.74, -1.737, 1.563], [-0.429, 1.145, 2.06], [1.588, -0.593, 3.443], [2.953, 1.306, 4.011], [1.243, 1.529, 4.897], [1.99, 1.111, 0.911], [0.008, 1.609, -0.21], [-1.118, 1.634, -2.517]],
 "forces": [[-2.012, -2.54, 2.058], [5.504, 3.07, 0.455], [-2.789, -0.162, -1.56], [-1.274, -1.195, -1.241], [0.885, -2.643, 0.029], [2.171, 8.832, 3.658], [-4.158, -4.452, -7.837], [3.206, -7.874, 7.868], [-1.171, -2.78, -0.426], [0.693, -4.08, -0.003], [1.914, -2.684, 4.628], [-0.285, 1.671, 2.52], [0.324, 0.656, -0.446], [3.944, 2.108, -2.226], [-2.473, 11.144, -9.393], [1.036, -0.582, 6.55], [-0.597, -3.148, -1.219], [1.079, 0.173, 1.846], [-0.505, 1.901, -0.568], [-4.475, 4.566, -0.608], [-0.214, 0.382, -0.38], [-1.293, 0.305, 0.028], [1.629, -1.21, -2.375], [-0.468, -0.369, 0.077], [-0.6, -1.94, -0.44], [-0.072, 0.851, -0.996]]}

# NC(=O)C[C@@H](N=O)C(N)=O

Energy above the relaxed shape: 2.775 eV

{"atoms": ["N", "C", "O", "C", "C", "N", "O", "C", "N", "O", "H", "H", "H", "H", "H", "H", "H"],
 "positions": [[0.606, 2.884, -0.714], [0.862, 1.638, -0.241], [1.787, 1.614, 0.566], [0.111, 0.494, -0.651], [0.194, -0.703, 0.307], [-0.746, -0.425, 1.653], [-1.27, 0.536, 1.59], [-0.201, -1.91, -0.319], [-0.752, -2.934, 0.648], [-0.117, -2.152, -1.621], [0.983, 3.815, -0.422], [-0.283, 2.887, -1.183], [0.576, 0.256, -1.589], [-1.059, 0.806, -0.735], [1.121, -0.755, 0.836], [-0.813, -2.707, 1.534], [-0.788, -3.769, 0.192]],
 "forces": [[-2.106, 0.672, -1.666], [3.304, 4.001, 3.388], [0.314, -1.642, 0.338], [-3.5, -0.864, 0.04], [-0.11, 3.085, 0.272], [4.36, -8.027, -0.451], [-4.567, 8.192, -0.027], [-1.578, -5.697, -3.518], [2.277, 4.34, -7.985], [-0.517, 0.963, 6.364], [-0.21, -2.152, -0.001], [-0.018, 0.827, -0.343], [-0.534, -0.683, -0.801], [2.737, -0.856, -0.307], [0.884, -0.135, 0.011], [-0.282, 0.741, 5.156], [-0.455, -2.763, -0.471]]}